**Calculated deprotonation enthalpies (gas phase, 298.15 K, ±2 kJ/mol)**

**C=CC(O)C(N)=O**

ion formed: atom, deprotonation enthalpy (kJ/mol)
- C=CC(O)C([NH-])=O: N, 1460
- C=CC([O-])C(N)=O: O, 1494
- C=C[C-](O)C(N)=O: C, 1505

**CC(C)CC=CC(=O)CCc1ccccc1**

- CC(C)CC=CC(=O)[CH-]Cc1ccccc1: C, 1491

**NCC(O)CC(N)=O**

- [NH-]C(=O)CC(O)CN: N, 1465
- NCC([O-])CC(N)=O: O, 1473
- NCC(O)[CH-]C(N)=O: C, 1519

**O=CC(=O)CCO**

- O=CC(=O)[CH-]CO: C, 1434

**O=C(Cc1cccs1)NCC(F)(F)F**

- O=C(Cc1cccs1)[N-]CC(F)(F)F: N, 1440
- O=C([CH-]c1cccs1)NCC(F)(F)F: C, 1464

**CP(C)C(=O)CC(=O)c1ccccc1**

- CP(C)C(=O)[CH-]C(=O)c1ccccc1: C, 1397

**CS(=O)(=O)CSCC1CC1**

- CS(=O)(=O)[CH-]SCC1CC1: C, 1487
- [CH2-]S(=O)(=O)CSCC1CC1: C, 1522

**O=CC(O)(O)CCC(=O)O**

- O=CC(O)(O)CCC(=O)[O-]: O, 1370
- O=CC(O)(O)C[CH-]C(=O)O: C, 1462

**COCCC(CO)C(=O)O**

- COCCC(CO)C(=O)[O-]: O, 1393
- COCC[C-](CO)C(=O)O: C, 1501

**C=Cc1nnn[nH]1**

- C=Cc1nnn[n-]1: N, 1371